**Calculated reaction energies (gas phase, 298.15 K, from a machine-learned potential, ±0.03 eV)**

{"reaction": "CCOc1c[nH]c(C)c1 + ClCl = CCOc1c[nH]c(C)c1Cl + Cl", "delta_h_ev": -1.186}
{"reaction": "CC(C(=O)S)C(=O)Nc1c(S(=O)(=O)NC=NO)noc1C(C)C + O = CC(C(=O)O)C(=O)S + CC(C)c1onc(S(=O)(=O)NC=NO)c1N", "delta_h_ev": 0.337}
{"reaction": "N#Cc1cc(C(=O)O)n[nH]1 = N#Cc1ccn[nH]1 + O=C=O", "delta_h_ev": -0.309}
{"reaction": "C1NC2OCOC2N1 + ClCl = ClC12NCNC1OCO2 + Cl", "delta_h_ev": -1.407}
{"reaction": "CSc1cccc(C=CCN(C)C)c1 + C=CC=C = CSc1cccc(C2CC=CCC2CN(C)C)c1", "delta_h_ev": -1.602}